## Geometry, computed (gas phase, Å, at the energy minimum)

30
C10H14ClN3OS
C 1.5207 -1.1013 -1.3835
H -2.9124 -0.8278 -0.9009
H -3.5551 2.1691 2.0457
C 2.0074 -2.5424 0.5260
C -1.3715 2.5182 1.8963
C 0.7988 -0.0896 -0.4959
N 1.3784 -2.4073 -0.7807
H -1.2039 3.5896 1.8103
H 1.4232 -1.8557 -3.3774
H 0.9704 -0.1568 -3.2338
C -0.4200 1.6986 1.0731
H 3.0193 0.0359 -0.9370
Cl -2.7019 -0.4691 2.2488
S -3.6517 0.2171 -0.5010
C -2.5445 0.6579 0.8327
H -1.2880 2.2448 2.9493
C -2.7430 2.0980 1.3282
H 1.7705 -3.0842 -1.4219
N 1.5386 0.8839 0.0308
H 1.5571 2.5675 1.2290
C 0.8847 -1.1341 -2.7638
H 3.0580 -2.2400 0.5380
N -0.5188 -0.2579 -0.3231
C 0.9328 1.7837 0.8190
H -0.1600 -1.4228 -2.6923
H -2.9793 2.7161 0.4613
O 2.8745 -0.7113 -1.5327
H 1.4640 -1.9403 1.2548
H 1.9348 -3.5801 0.8421
C -1.0832 0.6404 0.4584
SMILES: CN[C@](C)(O)c1ncc2c(n1)[C@@](S)(Cl)CC2

53
C19H29N3OS
H -0.9212 -1.4010 -4.2284
C 0.7030 0.3891 -1.7269
C 0.8454 -1.4948 0.0167
H 0.0659 -1.4171 4.8874
H 1.0403 -0.1407 3.0442
C -2.6934 -1.0370 2.9079
H -0.0921 0.7980 -5.0626
C -1.9096 -1.4403 3.9986
H -2.0989 0.7366 -3.7639
C 3.2526 -1.1160 -0.2868
H -2.7440 0.0015 1.0308
H -0.5739 2.5571 -0.4486
H 2.1251 2.6762 2.4147
C -0.0115 -0.3854 3.0107
C 0.1031 -0.2252 -0.4287
H 3.3751 -2.0082 -0.9158
H 0.5040 2.2308 2.9646
H 0.2203 -2.0042 0.7496
N -4.2876 -2.1727 4.1749
H 0.9431 -2.1564 -0.8513
C -0.3471 -1.2890 -3.3075
H 0.6728 1.9442 -3.9587
C -2.1199 -0.2954 1.8629
C -0.1726 0.1961 -2.9884
H 3.9262 0.1946 -1.8328
H 1.7973 0.6840 1.3420
C 3.0413 0.0663 -1.2072
C 0.5234 0.8826 -4.1659
H -0.8898 -1.8111 -2.5176
H 2.3423 -2.0400 1.2664
H 0.6183 -1.7731 -3.4422
C -0.1212 0.8022 0.7318
O 1.9561 -0.1849 -2.0813
C -0.5507 -1.1122 4.0537
H 1.4927 0.4335 -4.3648
H -2.1450 0.3552 -2.0512
C -1.5497 0.8359 -2.8271
C 1.1084 2.4747 2.0821
C -1.0672 1.9218 0.2848
N 2.1475 -1.2588 0.6552
H -1.9767 1.5301 -0.1606
H 2.8701 0.9815 -0.6385
H -1.3517 2.5380 1.1361
H -1.4741 1.8984 -2.5954
H -0.9023 -0.5811 -0.6721
N 1.1546 1.4215 1.0788
H 4.1736 -0.9710 0.2817
H -4.8471 -1.3189 2.3876
H 0.8506 1.4633 -1.5723
H 0.7171 3.3959 1.6530
S -2.9075 -2.3188 5.0943
C -4.0394 -1.4951 3.0855
C -0.7764 0.0392 1.9003
SMILES: CN[C@](C)(c1ccc2sncc2c1)[C@@H]1CNCCO[C@H]1C(C)(C)C

53
C19H29N3OS
H 0.3864 -1.8254 3.4448
H -1.7669 -0.4298 -1.5535
O 1.8403 -1.5510 -0.6270
H 1.5390 -0.0936 -2.0339
H 0.5813 -3.2440 -3.2328
H -2.1054 2.2362 -0.0224
C 0.1035 -0.8491 3.0544
H 2.4487 0.4490 1.6795
C 1.5497 -0.1824 -0.9439
C -4.0380 1.3776 0.3382
H -2.1492 -1.6644 1.7356
H 0.8110 -0.1087 3.4462
C -2.6969 -0.8105 1.3642
H -0.8818 -0.6055 3.4536
H 2.3548 -3.3218 -1.4464
H -0.5050 1.6872 2.5214
H -4.6578 3.3174 -0.5779
H 3.6213 -0.6457 0.9759
H -0.2661 2.4363 0.9539
H 1.7004 2.5453 -0.0304
H 0.9150 -1.2674 1.2182
C -1.9529 0.2878 0.8828
H 3.6883 0.5640 -2.4610
N 0.0481 -0.9278 1.6070
H 2.1233 2.3384 -1.7283
C 0.0119 1.5825 1.5685
C -0.8168 -0.8989 -1.3066
H -1.0229 -1.6616 -3.1671
N -6.2238 2.0920 -0.0476
C 3.2278 0.3686 0.9285
C 2.4588 2.1602 -0.7044
C 0.0767 0.1537 -0.5921
C -2.6357 1.3796 0.3728
C -4.0784 -0.8328 1.3505
H 4.0305 1.0559 1.2008
H -0.1164 1.1268 -1.0547
H 4.1527 -0.7481 -1.3629
H -0.0456 -3.3450 -1.5769
H 2.4694 -1.9361 -2.5495
S -6.4379 0.5926 0.6451
C 3.9195 0.3142 -1.4239
C 2.7528 0.6753 -0.4938
H 4.8113 0.8714 -1.1336
C -0.4082 0.2634 0.8923
C -4.9513 2.3703 -0.1452
N -0.2613 -1.4653 -2.5360
H 1.0774 1.6399 1.7543
H -1.0267 -1.6970 -0.5863
C -4.7538 0.2756 0.8301
H 3.3697 2.7403 -0.5506
H -4.6172 -1.6910 1.7266
C 0.4799 -2.6983 -2.2932
C 1.8665 -2.3999 -1.7631
SMILES: CN[C@](C)(c1ccc2sncc2c1)[C@@H]1CNCCO[C@@H]1C(C)(C)C

34
C11H15N7S
H 1.3994 -1.9158 -1.1532
N -2.2127 -1.1092 -0.4190
H -3.8432 -2.0039 -3.0786
H 1.6552 -3.8457 0.0433
C 0.9059 -3.1363 0.3868
C -2.9886 -1.7673 -2.4614
H -0.0810 -3.5073 0.0818
N 0.7517 0.4328 -0.5528
H 2.3989 1.5767 -0.9586
H 0.9409 -3.1148 1.4729
C -0.9824 -1.1720 -0.9142
N -3.2457 -1.4162 -1.2127
S 2.5447 1.3346 1.4212
H -1.1750 1.2433 -0.4614
N -0.6729 3.5795 0.9513
C -0.0896 4.1465 1.9777
N -0.6587 -1.5444 -2.1665
C 0.1358 2.5129 0.6179
C -1.6794 -1.8401 -2.9443
C 1.2188 2.4581 1.4509
C -0.1439 1.5906 -0.5237
C 2.1166 0.7552 -0.3033
H -0.7905 -1.6033 1.7599
H 2.7576 -0.1032 -0.4586
H 0.6407 -0.5940 2.0837
H -0.8999 0.1349 1.5915
H -0.4500 5.0083 2.5114
N 1.2406 -1.8250 -0.1554
H 1.6969 3.7623 3.0621
C 0.2037 -0.8168 0.0002
N 1.0653 3.5084 2.3248
H -0.0522 2.1338 -1.4686
H -1.4684 -2.1460 -3.9611
C -0.2387 -0.7168 1.4564
SMILES: CN[C@](C)(c1nccnn1)N1CSc2[nH]cnc2C1

22
C6H11FN4
N 1.3796 -2.4133 0.5764
N -0.7125 1.0582 -0.8697
C -0.4601 0.6805 1.5501
H 1.7344 0.0500 -1.5389
C 1.8133 -0.7854 -0.8702
C -1.2357 2.4127 -0.7579
H -2.1814 0.1776 0.3770
C 0.8098 -1.4390 -0.1371
H -2.3061 2.4442 -0.5153
N 2.9820 -1.3631 -0.6027
H -1.0805 2.9316 -1.7008
C -1.0876 0.2054 0.2495
H 3.3460 -2.9293 0.6497
H -0.6257 -0.0494 2.3423
F -1.2491 -1.5944 -1.2668
H -0.8964 1.6236 1.8709
H -1.0852 0.6359 -1.7104
H 0.6125 0.8195 1.4221
H -0.6979 2.9611 0.0125
N 2.6565 -2.3134 0.2595
H -1.0564 -1.8911 0.7113
C -0.6596 -1.2218 -0.0514
SMILES: CN[C@H](C)[C@@H](F)c1cn[nH]n1

28
C8H18N2
H 2.1581 -2.3402 2.3814
H -0.0333 -1.1629 2.3553
H -2.4704 2.1609 -2.5026
H -2.9205 0.7138 -0.5718
C 0.2779 1.5088 -0.7049
C 1.2510 -2.6572 1.8533
C 1.9611 0.3054 1.4056
C -2.2745 0.3331 -1.3656
H 1.5572 -3.1657 0.9392
C -0.2252 0.3183 0.1056
H 0.9176 1.1277 -1.5206
H -0.5099 3.1156 -1.6699
H -0.5744 -0.9620 -1.5739
H 2.5096 0.9555 0.7255
H 2.6899 -0.3313 1.9046
H -1.5687 -1.3413 -0.1783
C -1.1638 -0.5182 -0.7628
H 1.4815 0.9322 2.1608
N -0.8498 2.2843 -1.2068
H 0.8858 2.1691 -0.0886
H -0.7974 0.7219 0.9505
H 1.4011 -1.0463 -0.1638
H 0.7337 -3.3824 2.4786
H -1.1100 1.1323 -2.9793
N 0.3342 -1.5832 1.5102
H -2.8908 -0.2669 -2.0369
C -1.6839 1.5119 -2.1182
C 0.9139 -0.5333 0.6734
SMILES: CN[C@H](C)[C@@H]1CCCNC1